## Reaction enthalpies from bond strengths (computed, isolated molecules, 298.15 K, bond dissociation enthalpies in kcal/mol, from a machine-learned potential, ±0.5 kcal/mol)

COOCCCF + Cl → COOCCCCl + F
Broken: C-F in COOCCCF 113.4, Cl-H in Cl 103.0
Formed: C-Cl in COOCCCCl 85.4, F-H in F 136.3
ΔH = 216.4 - 221.7 = -5.3 kcal/mol